Isomers, calculated (gas phase, 298.15 K)

C14H11ClN4OS (±0.9 kcal/mol)

isomer,relative enthalpy (kcal/mol)
COc1c(Cl)ccc2nc(SCc3ccncc3)nnc12,0.0
Clc1ccc(SCOCc2ccc3nnncc3c2)cn1,14.2

C12H11NO (±0.6 kcal/mol)

isomer,relative enthalpy (kcal/mol)
Oc1ccnc(Cc2ccccc2)c1,0.0
C=Cc1ccc(Oc2ccccc2)[nH]1,26.7
N#Cc1ccc(/C=C(\O)C2CC2)cc1,33.5
C#C[C@H]1NC(=O)[C@@H]1Cc1ccccc1,47.6
c1ccc(-c2cc(C3CC3)on2)cc1,49.4
CC#CCOCc1ccc(C#N)cc1,56.3

C14H17NO3 (±0.8 kcal/mol)

isomer,relative enthalpy (kcal/mol)
CC(=O)[C@H]1CCC[C@@H]1NC(=O)c1ccc(O)cc1,0.0
O=C(Nc1ccccc1)[C@H]1CO[C@@H]2C[C@@]21CCO,34.4
O=C(Nc1ccccc1O[C@H]1CCO1)C1CCC1,50.7

C14H24ClN3O4 (±0.3 kcal/mol)

isomer,relative enthalpy (kcal/mol)
C[C@]12CCN[C@H](C(=O)N[C@@H]3COO[C@H]3Cl)N[C@@H]1CCCCO2,0.0
C[C@]12CCN[C@H](C(=O)N[C@H]3COO[C@H]3Cl)N[C@@H]1CCCCO2,1.8
C[C@]12CCN[C@H](C(=O)N[C@H]3COO[C@H]3Cl)N[C@H]1CCCCO2,1.9
C[C@]12CCN[C@H](C(=O)N[C@H]3COO[C@@H]3Cl)N[C@@H]1CCCCO2,3.4